Distorted molecules, calculated positions (Å) and forces (meV/Å, ±9). Atoms in the order of the SMILES, hydrogens last

# C=C[C@H](OC/C=C/C#CC)[Si](C)(C)C

Energy above the relaxed shape: 214 meV

C1: at (-2.969, -1.940, -0.033); force (23, 18, -5)
C2: at (-1.716, -1.809, -0.470); force (3, -1, 17)
C3: at (-0.923, -0.541, -0.442); force (-41, -65, 9)
O4: at (-1.512, 0.460, 0.388); force (12, -6, -27)
C5: at (-1.240, 0.271, 1.773); force (-24, 14, 13)
C6: at (0.172, 0.627, 2.107); force (28, -22, 12)
C7: at (1.032, -0.236, 2.664); force (7, 24, -8)
C8: at (2.382, 0.085, 2.990); force (-21, -8, -10)
C9: at (3.532, 0.332, 3.270); force (6, 7, 5)
C10: at (4.917, 0.646, 3.601); force (-1, 4, 25)
Si11: at (-0.768, 0.258, -2.161); force (86, 490, 260)
C12: at (-0.104, -1.019, -3.355); force (98, 139, 6)
C13: at (0.390, 1.746, -1.950); force (2006, -3239, -3638)
C14: at (-2.458, 0.841, -2.683); force (-21, -64, -46)
H15: at (-3.490, -2.883, -0.110); force (-11, -12, -1)
H16: at (-3.491, -1.103, 0.409); force (-2, -6, -3)
H17: at (-1.213, -2.661, -0.917); force (-3, -4, 3)
H18: at (0.095, -0.767, -0.092); force (-4, 9, -2)
H19: at (-1.932, 0.933, 2.293); force (3, -10, -2)
H20: at (-1.456, -0.760, 2.069); force (4, 4, -2)
H21: at (0.497, 1.631, 1.863); force (-2, 5, -1)
H22: at (0.699, -1.243, 2.891); force (-5, -10, 2)
H23: at (5.053, 1.720, 3.712); force (-2, -2, 0)
H24: at (5.209, 0.167, 4.535); force (-7, 3, -8)
H25: at (5.587, 0.298, 2.818); force (16, -7, -16)
H26: at (-0.806, -1.842, -3.486); force (-22, 23, 30)
H27: at (0.073, -0.572, -4.335); force (4, -14, -11)
H28: at (0.843, -1.434, -3.006); force (13, -16, -7)
H29: at (0.530, 2.213, -2.960); force (-250, -108, 893)
H30: at (1.407, 1.349, -1.695); force (-784, 435, 90)
H31: at (0.057, 2.402, -1.269); force (-1099, 2412, 2408)
H32: at (-2.848, 1.561, -1.963); force (8, 0, 12)
H33: at (-3.157, 0.006, -2.739); force (-15, 9, -4)
H34: at (-2.423, 1.321, -3.663); force (0, -2, 9)

# CC(=O)NNC(=S)NCC(=O)O

Energy above the relaxed shape: 186 meV

C1: at (-1.567, -0.502, 1.764); force (28, -37, 8)
C2: at (-1.930, -1.537, 0.738); force (-1, 25, 7)
O3: at (-3.051, -1.936, 0.523); force (-6, -7, 2)
N4: at (-0.880, -2.022, -0.041); force (11, -7, -9)
N5: at (0.441, -1.860, 0.324); force (-8, 17, -13)
C6: at (1.173, -0.787, -0.116); force (10, -4, -3)
S7: at (2.614, -0.412, 0.610); force (-1, -3, 6)
N8: at (0.640, -0.133, -1.165); force (13, -4, 8)
C9: at (1.179, 1.115, -1.616); force (33, 0, -28)
C10: at (0.785, 2.267, -0.713); force (-32, 217, 111)
O11: at (-0.053, 2.220, 0.146); force (-43, -54, 26)
O12: at (1.475, 3.372, -1.026); force (-946, 2425, 1979)
H13: at (-2.484, -0.147, 2.219); force (-19, 7, 11)
H14: at (-0.924, -0.935, 2.531); force (-10, 8, -13)
H15: at (-1.026, 0.329, 1.311); force (1, 7, -12)
H16: at (-1.092, -2.854, -0.571); force (0, 3, 4)
H17: at (0.763, -2.264, 1.188); force (5, -9, 13)
H18: at (-0.310, -0.369, -1.402); force (-26, 3, -4)
H19: at (2.264, 1.058, -1.654); force (0, -2, -7)
H20: at (0.809, 1.328, -2.618); force (1, -3, -2)
H21: at (1.143, 4.139, -0.370); force (991, -2585, -2084)